Geometry (computed, isolated molecules, Å, at the energy minimum)

25
C11H13N
H 0.742 3.653 4.930
C -0.066 1.209 1.469
C 0.011 0.291 -1.420
C 0.014 -0.561 -0.309
H -0.033 0.743 3.598
C -0.072 1.568 2.875
H 1.142 -2.245 -4.674
H 0.026 0.455 -3.550
C -0.115 3.029 4.678
N -0.118 2.785 3.252
C 0.038 -1.938 -0.541
H -1.010 3.590 4.945
H 0.033 -0.842 1.835
C 0.057 -2.449 -1.833
H -0.110 2.032 0.769
C -0.006 -0.073 1.069
H -0.007 1.363 -1.280
C 0.032 -0.223 -2.706
H -0.403 -1.485 -5.033
H -0.077 2.111 5.274
H 0.038 -2.616 0.303
C 0.056 -1.601 -2.938
C 0.110 -2.146 -4.336
H 0.070 -3.521 -1.985
H -0.353 -3.129 -4.392
SMILES: C/N=C/C=C/c1ccc(C)cc1

25
C11H13N
C -1.532 -0.316 -1.603
H 4.663 -0.487 2.023
N 3.688 -1.054 0.282
C 4.332 -0.038 1.088
C -3.585 1.996 0.604
H 0.100 -2.457 -1.945
C -2.503 0.577 -1.174
H -1.605 0.831 2.068
H -4.566 1.729 0.214
H -3.646 2.028 1.690
C -1.580 0.525 1.030
C 0.461 -1.733 -1.223
H 3.683 0.816 1.308
C -2.539 1.019 0.149
H 2.381 -2.573 -1.316
H -1.526 -0.650 -2.633
H 1.956 0.077 0.247
C -0.601 -0.365 0.604
H 5.222 0.315 0.567
C 1.765 -1.788 -0.896
C -0.548 -0.787 -0.727
C 2.477 -0.837 -0.054
H -3.355 3.003 0.252
H -3.249 0.930 -1.874
H 0.108 -0.761 1.318
SMILES: C/N=C/C=C\c1ccc(C)cc1